Computed positions (bohr), relaxed molecules. Atoms in the order of the SMILES, hydrogens last

# C=C(C)C[C@@H](CN)P(C)C

C1: at (-2.427, -3.307, -3.819)
C2: at (-0.898, -1.343, -3.404)
C3: at (-0.485, 0.664, -5.362)
C4: at (0.508, -1.055, -0.946)
C5: at (-0.130, 1.389, 0.475)
C6: at (-2.967, 1.651, 0.941)
N7: at (-3.914, -0.450, 2.475)
P8: at (1.645, 1.910, 3.470)
C9: at (2.062, -1.288, 4.755)
C10: at (4.839, 2.380, 2.174)
H11: at (-2.694, -4.759, -2.403)
H12: at (-3.427, -3.527, -5.587)
H13: at (1.528, 0.905, -5.742)
H14: at (-1.434, 0.193, -7.124)
H15: at (-1.197, 2.489, -4.719)
H16: at (2.537, -1.097, -1.338)
H17: at (0.099, -2.681, 0.253)
H18: at (0.439, 3.003, -0.692)
H19: at (-3.946, 1.812, -0.876)
H20: at (-3.304, 3.394, 1.985)
H21: at (-5.652, -0.035, 3.144)
H22: at (-4.124, -2.003, 1.376)
H23: at (3.191, -1.144, 6.473)
H24: at (0.216, -2.052, 5.238)
H25: at (3.017, -2.559, 3.446)
H26: at (4.910, 4.149, 1.122)
H27: at (5.443, 0.839, 0.945)
H28: at (6.172, 2.523, 3.737)

Angles: C1–C2–C3 122°, C1–C2–C4 121°, C3–C2–C4 117°, C2–C4–C5 114°, C4–C5–C6 112°, C4–C5–P8 116°, C6–C5–P8 110°, C5–C6–N7 111°, C5–P8–C9 104°, C5–P8–C10 100°, C9–P8–C10 99°

C5 [C@@H]: H18, C6, P8 clockwise seen from C4

# COP(=O)(C[C@@H](O)CCl)OC

C1: at (-5.111, -0.219, -2.650)
O2: at (-2.971, 1.426, -2.405)
P3: at (-1.148, 1.051, -0.062)
O4: at (-2.478, 0.362, 2.280)
C5: at (1.233, -1.174, -0.940)
C6: at (2.685, -2.109, 1.381)
O7: at (1.103, -3.484, 3.028)
C8: at (4.763, -3.948, 0.670)
Cl9: at (7.158, -2.442, -1.155)
O10: at (0.356, 3.611, -0.012)
C11: at (-0.871, 5.829, 0.963)
H12: at (-4.494, -2.145, -3.029)
H13: at (-6.234, -0.179, -0.932)
H14: at (-6.199, 0.478, -4.240)
H15: at (2.497, -0.302, -2.314)
H16: at (0.304, -2.789, -1.828)
H17: at (3.545, -0.493, 2.350)
H18: at (-0.355, -2.431, 3.381)
H19: at (4.009, -5.501, -0.441)
H20: at (5.649, -4.680, 2.369)
H21: at (-1.660, 5.438, 2.820)
H22: at (0.574, 7.275, 1.093)
H23: at (-2.355, 6.428, -0.327)

Angles: C1–O2–P3 118°, O2–P3–O4 114°, O2–P3–C5 108°, O2–P3–O10 102°, O4–P3–C5 113°, O4–P3–O10 116°, C5–P3–O10 102°, P3–C5–C6 111°, C5–C6–O7 111°, C5–C6–C8 112°, O7–C6–C8 105°, C6–C8–Cl9 111°, P3–O10–C11 119°

C6 [C@@H]: H17, O7, C8 clockwise seen from C5

# N#Cc1ccc(-c2nccc([SiH3])n2)cc1

N1: at (-6.077, 9.983, -1.248)
C2: at (-4.873, 8.188, -0.905)
C3: at (-3.376, 5.970, -0.474)
C4: at (-3.758, 3.813, -1.943)
C5: at (-2.304, 1.677, -1.517)
C6: at (-0.468, 1.670, 0.376)
C7: at (1.072, -0.625, 0.842)
N8: at (2.711, -0.541, 2.770)
C9: at (4.070, -2.612, 3.177)
C10: at (3.830, -4.768, 1.697)
C11: at (2.085, -4.689, -0.270)
Si12: at (1.458, -7.382, -2.501)
N13: at (0.701, -2.596, -0.690)
C14: at (-0.098, 3.832, 1.842)
C15: at (-1.539, 5.977, 1.420)
H16: at (-5.183, 3.826, -3.403)
H17: at (-2.576, -0.004, -2.640)
H18: at (5.391, -2.540, 4.737)
H19: at (4.952, -6.431, 2.063)
H20: at (3.127, -9.509, -1.809)
H21: at (-1.207, -8.148, -2.280)
H22: at (2.000, -6.552, -5.101)
H23: at (1.322, 3.806, 3.307)
H24: at (-1.258, 7.656, 2.548)

Angles: N1–C2–C3 180°, C2–C3–C4 120°, C2–C3–C15 120°, C4–C3–C15 120°, C3–C4–C5 120°, C4–C5–C6 120°, C5–C6–C7 120°, C5–C6–C14 120°, C7–C6–C14 120°, C6–C7–N8 117°, C6–C7–N13 117°, N8–C7–N13 126°, C7–N8–C9 117°, N8–C9–C10 122°, C9–C10–C11 117°, C10–C11–Si12 124°, C10–C11–N13 121°, Si12–C11–N13 115°, C7–N13–C11 118°, C6–C14–C15 120°, C3–C15–C14 120°

# O=c1ccn(-c2ccc([N+](=O)[O-])cc2)cc1

O1: at (-9.884, 0.871, 0.523)
C2: at (-7.579, 0.670, 0.407)
C3: at (-5.869, 2.832, 0.407)
C4: at (-3.340, 2.542, 0.277)
N5: at (-2.216, 0.197, 0.131)
C6: at (0.443, -0.036, -0.019)
C7: at (1.513, -1.847, -1.607)
C8: at (4.117, -2.097, -1.745)
C9: at (5.615, -0.498, -0.310)
N10: at (8.370, -0.747, -0.465)
O11: at (9.644, 0.721, 0.782)
O12: at (9.214, -2.405, -1.832)
C13: at (4.592, 1.328, 1.263)
C14: at (1.986, 1.544, 1.420)
C15: at (-3.740, -1.913, 0.128)
C16: at (-6.281, -1.758, 0.259)
H17: at (-6.671, 4.706, 0.484)
H18: at (-2.058, 4.127, 0.211)
H19: at (0.317, -3.022, -2.772)
H20: at (4.992, -3.473, -2.965)
H21: at (5.826, 2.520, 2.363)
H22: at (1.155, 2.902, 2.696)
H23: at (-2.752, -3.695, 0.080)
H24: at (-7.401, -3.463, 0.288)

Angles: O1–C2–C3 123°, O1–C2–C16 123°, C3–C2–C16 113°, C2–C3–C4 122°, C3–C4–N5 122°, C4–N5–C6 121°, C4–N5–C15 119°, C6–N5–C15 121°, N5–C6–C7 120°, N5–C6–C14 120°, C7–C6–C14 120°, C6–C7–C8 120°, C7–C8–C9 119°, C8–C9–N10 119°, C8–C9–C13 122°, N10–C9–C13 119°, C9–N10–O11 117°, C9–N10–O12 117°, O11–N10–O12 125°, C9–C13–C14 119°, C6–C14–C13 120°, N5–C15–C16 122°, C2–C16–C15 122°